# Electron affinities of radicals (computed, isolated molecules, 298.15 K, ±0.5 kcal/mol)

| radical | anion | electron affinity (kcal/mol) |
| --- | --- | --- |
| O=C(O)c1ccccc1[S] | O=C(O)c1ccccc1[S-] | 77.3 |
| O=C(O)[C](B(O)O)C(=O)O | O=C(O)[C-](B(O)O)C(=O)O | 91.4 |
| [O]B(O)C(C(=O)O)C(=O)O | O=C(O)C(B([O-])O)C(=O)O | 104.5 |
| [O]C(=O)C(B(O)O)C(=O)O | O=C([O-])C(B(O)O)C(=O)O | 108.3 |